**Reaction energies (calculated, gas phase, 298.15 K, machine-learned potential, ±2 kJ/mol)**

reaction: heat of reaction (kJ/mol), Gibbs energy of reaction (kJ/mol), log10 K
CC(O)=CB(O)O + O = CC(O)C(O)B(O)O: 14, 60, -10.5
CC(O)=CB(O)O + Br = CC(O)(Br)CB(O)O: -42, 4, -0.6
CC(O)=CB(O)O + [H][H] = CC(O)CB(O)O: -74, -37, 6.4
CC(O)=CB(O)O + O = CC(O)(O)CB(O)O: -43, 6, -1.1
CC(O)=CB(O)O + Br = CC(O)C(Br)B(O)O: -15, 28, -5.0
CC(O)=CB(O)O + C=CC=C = CC1(O)CC=CCC1B(O)O: -125, -61, 10.8
CC(O)=CB(O)O + Cl = CC(O)(Cl)CB(O)O: -36, 10, -1.7
CC(O)=CB(O)O + ClCl = OB(O)C=C(O)CCl + Cl: -104, -102, 17.8
CC(O)=CBr + Cl = CC(O)=CCl + Br: 7, 7, -1.2
CC(O)=CBr + Br = CC(O)(Br)CBr: -62, -15, 2.7
CC(O)=CBr + O = CC(O)(O)CBr: -61, -13, 2.3
CC(O)=CBr + Cl = CC(O)(Cl)CBr: -57, -11, 1.9
CC(O)=CBr + ClCl = OC(=CBr)CCl + Cl: -103, -101, 17.7
CC(O)=CBr + C = CC + OC=CBr: 36, 33, -5.7
CC(O)=CBr + [H][H] = CC(O)CBr: -103, -67, 11.7
CC(O)=CBr + Cl = CC(O)C(Cl)Br: -27, 18, -3.2
CC(O)=CC#N + Cl = CC(O)(Cl)CC#N: -36, 10, -1.8
CC(O)=CC#N + BrBr = CC(O)(Br)C(Br)C#N: -60, -11, 1.9
CC(O)=CC#N + O = CC(O)(O)CC#N: -43, 5, -0.8
CC(O)=CC#N + O = CC(O)C(O)C#N: 8, 55, -9.7
CC(O)=CC#N + Br = CC(O)C(Br)C#N: -7, 38, -6.6
CC(O)=CC#N + [H][H] = CC(O)CC#N: -83, -47, 8.2
CC(O)=CC#N + ClCl = N#CC=C(O)CCl + Cl: -100, -98, 17.3
CC(O)=CC#N + C=CC=C = CC1(O)CC=CCC1C#N: -139, -75, 13.2